# Bond dissociation enthalpy by substituent (computed, gas phase, 298.15 K, from a machine-learned potential, ±2 kJ/mol)

substituent,molecule,product,bond dissociation enthalpy (kJ/mol)
vinyl,C=CCCCCCC,[CH2]C=C + [CH2]CCCC,311.5
ethynyl,C#CCCCCCC,C#C[CH2] + [CH2]CCCC,327.3
dimethylamino,CCCCCCN(C)C,[CH2]CCCC + [CH2]N(C)C,337.3
methylthio,CCCCCCSC,[CH2]CCCC + [CH2]SC,340.2
formyl,CCCCCCC=O,[CH2]CCCC + [CH2]C=O,343.1
mercapto,CCCCCCS,[CH2]CCCC + [CH2]S,348.0
acetamido,CCCCCCNC(C)=O,[CH2]CCCC + [CH2]NC(C)=O,349.2
cyano,CCCCCCC#N,[CH2]CCCC + [CH2]C#N,349.6
acetyl,CCCCCCC(C)=O,[CH2]CCCC + [CH2]C(C)=O,351.1
carboxy,CCCCCCC(=O)O,[CH2]CCCC + [CH2]C(=O)O,357.7
cyclopropyl,CCCCCCC1CC1,[CH2]CCCC + [CH2]C1CC1,358.2
carbamoyl,CCCCCCC(N)=O,[CH2]CCCC + [CH2]C(N)=O,359.1
methoxy,CCCCCCOC,[CH2]CCCC + [CH2]OC,359.1
methoxycarbonyl,CCCCCCC(=O)OC,[CH2]CCCC + [CH2]C(=O)OC,359.1
isopropyl,CCCCCCC(C)C,[CH2]CCCC + [CH2]C(C)C,368.4
ethyl,CCCCCCCC,[CH2]CC + [CH2]CCCC,368.8
methyl,CCCCCCC,[CH2]C + [CH2]CCCC,369.8
tert-butyl,CCCCCCC(C)(C)C,[CH2]CCCC + [CH2]C(C)(C)C,370.8
chloro,CCCCCCCl,[CH2]CCCC + [CH2]Cl,370.8
hydroxymethyl,CCCCCCCO,[CH2]CCCC + [CH2]CO,372.0
aminomethyl,CCCCCCCN,[CH2]CCCC + [CH2]CN,372.3
H,CCCCCC,[CH3] + [CH2]CCCC,373.7
acetoxy,CCCCCCOC(C)=O,[CH2]CCCC + [CH2]OC(C)=O,374.3
benzyl,CCCCCCCc1ccccc1,[CH2]CCCC + [CH2]Cc1ccccc1,374.5
bromo,CCCCCCBr,[CH2]CCCC + [CH2]Br,375.9
nitro,CCCCCC[N+](=O)[O-],[CH2]CCCC + [CH2][N+](=O)[O-],381.1
fluoro,CCCCCCF,[CH2]CCCC + [CH2]F,384.6
methylsulfonyl,CCCCCCS(C)(=O)=O,[CH2]CCCC + [CH2]S(C)(=O)=O,388.1
trifluoromethyl,CCCCCCC(F)(F)F,[CH2]CCCC + [CH2]C(F)(F)F,389.8